Computed conformers (isolated molecules, atoms numbered as in the SMILES, hydrogens last, from a machine-learned potential, ±0.4 kJ/mol)

NCCS(=O)(=O)[C@@](NN)(OC(F)(F)F)S(=O)(=O)[C@H]1C[C@@H]1CN

conformer: shape, ΔE (kJ/mol)
1: H23-N1-C2-C3 -74°; N1-C2-C3-S4 -179°; C2-C3-S4-O5 28°; C3-S4-C7-N8 -90°; S4-C7-N8-N9 56°; hydrogen bond N8-H···O17 2.25 Å, 0.00
2: H23-N1-C2-C3 59°; N1-C2-C3-S4 177°; C2-C3-S4-O5 -76°; C3-S4-C7-N8 -83°; S4-C7-N8-N9 48°; hydrogen bond N8-H···O16 2.13 Å, 8.13
3: H23-N1-C2-C3 -60°; N1-C2-C3-S4 178°; C2-C3-S4-O5 63°; C3-S4-C7-N8 137°; S4-C7-N8-N9 63°, 10.51
4: H23-N1-C2-C3 -167°; N1-C2-C3-S4 -168°; C2-C3-S4-O5 45°; C3-S4-C7-N8 -53°; S4-C7-N8-N9 177°, 15.95
5: H23-N1-C2-C3 169°; N1-C2-C3-S4 175°; C2-C3-S4-O5 168°; C3-S4-C7-N8 91°; S4-C7-N8-N9 66°; hydrogen bond N9-H···O6 2.20 Å, 20.69

NCCS(=O)(=O)[C@@](NN)(OC(F)(F)F)S(=O)(=O)[C@H]1C[C@H]1CN

1: H23-N1-C2-C3 164°; N1-C2-C3-S4 68°; C2-C3-S4-O5 1°; C3-S4-C7-N8 57°; S4-C7-N8-N9 167°; hydrogen bond N9-H···O16 2.24 Å, 0.00
2: H23-N1-C2-C3 70°; N1-C2-C3-S4 62°; C2-C3-S4-O5 -101°; C3-S4-C7-N8 -168°; S4-C7-N8-N9 179°; hydrogen bond N8-H···O6 2.25 Å, 1.87
3: H23-N1-C2-C3 -44°; N1-C2-C3-S4 -43°; C2-C3-S4-O5 66°; C3-S4-C7-N8 51°; S4-C7-N8-N9 158°; hydrogen bond N8-H···N1 2.01 Å, 2.63
4: H23-N1-C2-C3 -168°; N1-C2-C3-S4 -175°; C2-C3-S4-O5 -137°; C3-S4-C7-N8 59°; S4-C7-N8-N9 164°; hydrogen bond N8-H···O5 2.30 Å, 11.56
5: H23-N1-C2-C3 -56°; N1-C2-C3-S4 -169°; C2-C3-S4-O5 25°; C3-S4-C7-N8 41°; S4-C7-N8-N9 65°; hydrogen bond N8-H···N22 1.98 Å; hydrogen bond N9-H···O5 2.22 Å, 17.19

NCCS(=O)(=O)c1cc(Br)c[nH]1

1: H13-N1-C2-C3 31°; N1-C2-C3-S4 45°; C2-C3-S4-O5 -70°; C3-S4-C7-C8 110°; hydrogen bond N12-H···N1 2.05 Å, 0.00
2: H13-N1-C2-C3 168°; N1-C2-C3-S4 -73°; C2-C3-S4-O5 -158°; C3-S4-C7-C8 122°; hydrogen bond N12-H···N1 2.02 Å, 0.84
3: H13-N1-C2-C3 -69°; N1-C2-C3-S4 -72°; C2-C3-S4-O5 -179°; C3-S4-C7-C8 -75°; hydrogen bond N1-H···O6 2.24 Å, 4.17
4: H13-N1-C2-C3 -177°; N1-C2-C3-S4 -77°; C2-C3-S4-O5 44°; C3-S4-C7-C8 85°; hydrogen bond N1-H···O5 2.24 Å, 4.18
5: H13-N1-C2-C3 -63°; N1-C2-C3-S4 78°; C2-C3-S4-O5 -180°; C3-S4-C7-C8 73°; hydrogen bond N1-H···O6 2.25 Å, 4.34

NCCS(=O)(=O)c1nn[nH]n1

1: H12-N1-C2-C3 -169°; N1-C2-C3-S4 68°; C2-C3-S4-O5 173°; C3-S4-C7-N8 -47°, 0.00
2: H12-N1-C2-C3 -55°; N1-C2-C3-S4 73°; C2-C3-S4-O5 -178°; C3-S4-C7-N8 41°; hydrogen bond N1-H···O6 2.28 Å, 0.54
3: H12-N1-C2-C3 -66°; N1-C2-C3-S4 80°; C2-C3-S4-O5 -62°; C3-S4-C7-N8 -9°, 3.59
4: H12-N1-C2-C3 73°; N1-C2-C3-S4 -179°; C2-C3-S4-O5 -177°; C3-S4-C7-N8 23°, 4.24
5: H12-N1-C2-C3 59°; N1-C2-C3-S4 179°; C2-C3-S4-O5 -179°; C3-S4-C7-N8 29°, 4.87

NCCS(=O)(=O)c1nnnc(F)c1C(F)(F)F

1: H18-N1-C2-C3 -73°; N1-C2-C3-S4 -63°; C2-C3-S4-O5 -171°; C3-S4-C7-N8 32°; C11-C13-C14-F15 -93°, 0.00
2: H18-N1-C2-C3 174°; N1-C2-C3-S4 79°; C2-C3-S4-O5 -39°; C3-S4-C7-N8 16°; C11-C13-C14-F15 155°; hydrogen bond N1-H···O5 2.29 Å, 4.55
3: H18-N1-C2-C3 -173°; N1-C2-C3-S4 -78°; C2-C3-S4-O5 40°; C3-S4-C7-N8 -19°; C11-C13-C14-F15 -31°; hydrogen bond N1-H···O5 2.28 Å, 4.61
4: H18-N1-C2-C3 -68°; N1-C2-C3-S4 81°; C2-C3-S4-O5 -60°; C3-S4-C7-N8 -17°; C11-C13-C14-F15 85°; hydrogen bond N1-H···O5 2.30 Å, 6.69
5: H18-N1-C2-C3 58°; N1-C2-C3-S4 -78°; C2-C3-S4-O5 -68°; C3-S4-C7-N8 -16°; C11-C13-C14-F15 -37°, 8.78

NCCS[C@@H]1CSC[C@H]1[N+](=O)[O-]

1: H13-N1-C2-C3 77°; N1-C2-C3-S4 -72°; C2-C3-S4-C5 113°; C3-S4-C5-C6 56°; C8-C9-N10-O11 -118°; hydrogen bond N1-H···O11 2.25 Å, 0.00
2: H13-N1-C2-C3 -176°; N1-C2-C3-S4 69°; C2-C3-S4-C5 -83°; C3-S4-C5-C6 -141°; C8-C9-N10-O11 134°, 0.11
3: H13-N1-C2-C3 -54°; N1-C2-C3-S4 61°; C2-C3-S4-C5 74°; C3-S4-C5-C6 -133°; C8-C9-N10-O11 74°, 0.18
4: H13-N1-C2-C3 -168°; N1-C2-C3-S4 -58°; C2-C3-S4-C5 92°; C3-S4-C5-C6 -137°; C8-C9-N10-O11 71°, 0.23
5: H13-N1-C2-C3 176°; N1-C2-C3-S4 70°; C2-C3-S4-C5 -149°; C3-S4-C5-C6 71°; C8-C9-N10-O11 57°, 2.55